## Enthalpies of isomers of C4H9NO2Si, calculated (isolated molecules, 298.15 K, from a machine-learned potential, ±0.016 eV)

| isomer | ΔH relative to the lowest isomer listed (eV) |
| --- | --- |
| COCO[SiH2]CC#N | 0.000 |
| COC[SiH2]OCC#N | 0.676 |
| N#CCCC(O)(O)[SiH3] | 0.934 |
| CC(=O)OC/N=C/[SiH3] | 1.119 |
| N#CC[C@@H](O)[C@@H](O)[SiH3] | 1.156 |
| COC(=O)[C@@H]1N[C@H]1[SiH3] | 1.550 |
| C=C(C)C[SiH2][N+](=O)[O-] | 2.961 |
| O=[N+]([O-])C[SiH2]C1CC1 | 3.759 |